**Conformers (calculated, gas phase, atoms numbered as in the SMILES, hydrogens last, ±0.004 eV)**

CS[C@H](NCN)C(=O)O

{"conformer": "1", "shape": "C1-S2-C3-N4 52°; S2-C3-N4-C5 54°; C3-N4-C5-N6 180°; N4-C5-N6-H17 172°; S2-C3-C7-O8 89°", "energy_above_the_lowest_ev": 0.000}
{"conformer": "2", "shape": "C1-S2-C3-N4 71°; S2-C3-N4-C5 155°; C3-N4-C5-N6 -61°; N4-C5-N6-H17 67°; S2-C3-C7-O8 -77°; hydrogen bond O9-H···N4 1.93 Å", "energy_above_the_lowest_ev": 0.078}
{"conformer": "3", "shape": "C1-S2-C3-N4 -164°; S2-C3-N4-C5 63°; C3-N4-C5-N6 170°; N4-C5-N6-H17 -49°; S2-C3-C7-O8 -88°", "energy_above_the_lowest_ev": 0.084}
{"conformer": "4", "shape": "C1-S2-C3-N4 77°; S2-C3-N4-C5 157°; C3-N4-C5-N6 97°; N4-C5-N6-H17 75°; S2-C3-C7-O8 -45°; hydrogen bond O9-H···N6 1.74 Å", "energy_above_the_lowest_ev": 0.133}
{"conformer": "5", "shape": "C1-S2-C3-N4 -170°; S2-C3-N4-C5 167°; C3-N4-C5-N6 -178°; N4-C5-N6-H17 -70°; S2-C3-C7-O8 96°", "energy_above_the_lowest_ev": 0.144}

Cc1ccc(/C=C/C=N)cc1

{"conformer": "1", "shape": "C4-C5-C6-C7 -177°; C6-C7-C8-N9 -179°", "energy_above_the_lowest_ev": 0.000}
{"conformer": "2", "shape": "C4-C5-C6-C7 -178°; C6-C7-C8-N9 -180°", "energy_above_the_lowest_ev": 0.036}
{"conformer": "3", "shape": "C4-C5-C6-C7 -178°; C6-C7-C8-N9 0°", "energy_above_the_lowest_ev": 0.115}
{"conformer": "4", "shape": "C4-C5-C6-C7 -169°; C6-C7-C8-N9 28°", "energy_above_the_lowest_ev": 0.164}

Cc1ccc(/C=C\C=N)cc1

{"conformer": "1", "shape": "C4-C5-C6-C7 -141°; C6-C7-C8-N9 -175°", "energy_above_the_lowest_ev": 0.000}
{"conformer": "2", "shape": "C4-C5-C6-C7 -143°; C6-C7-C8-N9 -173°", "energy_above_the_lowest_ev": 0.029}
{"conformer": "3", "shape": "C4-C5-C6-C7 -143°; C6-C7-C8-N9 -171°", "energy_above_the_lowest_ev": 0.029}
{"conformer": "4", "shape": "C4-C5-C6-C7 -144°; C6-C7-C8-N9 33°", "energy_above_the_lowest_ev": 0.166}
{"conformer": "5", "shape": "C4-C5-C6-C7 165°; C6-C7-C8-N9 22°", "energy_above_the_lowest_ev": 0.180}